Computed geometry (isolated molecules, Å, at the energy minimum)

19
C7H9NO2
C -0.1597 -0.4649 0.6676
H -0.3425 -0.6937 -1.4904
H 3.1874 -1.4400 0.0653
H 3.0679 1.5885 -0.5851
H 4.4811 0.7166 0.2107
H -4.1318 1.0671 -0.7297
H -3.4290 -1.0647 0.3435
H -1.7240 -0.3711 2.0319
C -2.6481 -0.3528 0.0947
H 0.5494 -0.4469 1.4802
N 1.6100 -0.6371 -1.0392
C 3.4242 0.7370 -0.0199
C -1.4643 -0.4010 0.9788
C -3.0801 0.9003 -0.5393
O 2.5590 0.3302 1.0543
H -2.4590 1.7783 -0.4202
C 2.6675 -0.5045 -0.1075
C 0.3794 -0.5928 -0.6903
O -2.4876 -0.1484 -1.3055
SMILES: C(=C/[C@H]1CO1)/C=N\[C@H]1CO1

35
C15H13BN2O4
C -1.4776 0.7831 -0.8027
O -2.1587 0.6720 2.4327
C -0.3811 1.5161 -0.0695
C -1.6186 -1.7004 -1.1746
O 3.0008 1.7630 3.5291
C 0.0523 -4.1471 -3.1401
C 1.2004 1.6636 1.7920
H 2.4903 3.3717 1.7512
H -1.8799 1.4439 -1.5728
B 1.8255 1.1837 3.1544
C -1.1304 -2.8244 -1.8360
H 1.5482 4.2986 -0.3392
C 0.5543 -1.5619 -3.0120
H -2.9191 0.3692 2.9352
H 0.2550 -1.1979 1.4830
H 0.7442 -4.5947 -3.8342
H 3.2891 1.4416 4.3859
N -1.4249 -0.5099 2.2658
H 1.3790 -1.4992 -3.7070
C 0.0837 -0.4372 -2.3660
C -0.0749 -2.7822 -2.7352
C 0.1639 1.0005 1.1142
O 1.2857 0.2607 3.9999
O -1.5888 -4.0871 -1.7121
H -0.2926 3.1137 -1.4881
N -0.8221 -4.9115 -2.5527
C -0.9977 -0.4938 -1.4564
H 0.5527 0.5203 -2.5501
C 1.6884 2.8563 1.2420
H -2.4362 -1.7672 -0.4712
H 0.4326 -0.0843 3.7305
C 1.1602 3.3767 0.0707
H -2.2940 0.5567 -0.1169
C 0.1274 2.7083 -0.5762
C -0.3370 -0.3007 1.6265
SMILES: O/N=C\c1c(Cc2ccc3cnoc3c2)cccc1B(O)O

35
C11H21FN2
H -1.8723 0.9564 0.0123
C 1.0161 2.5740 -0.2536
C 0.4305 1.6711 -1.3087
H -0.7344 2.5894 0.9975
H 0.5671 -0.4696 -2.8680
H 1.8134 -1.9915 -0.5903
C 0.4420 0.8375 1.4651
N 0.0961 -0.7014 -2.0032
C -0.0578 -0.1557 0.4002
H -0.6092 1.9362 -1.5041
H 0.5759 -1.4749 2.8859
H -0.0162 -2.9992 2.2163
H 2.0839 2.3578 -0.1668
C 0.3179 2.3064 1.0731
C 0.5851 0.1915 -0.9612
C -1.3506 -0.6410 -2.1970
H 1.4955 0.6190 1.6682
C -2.0598 -0.9854 -0.8979
N 0.2755 -1.5532 0.7606
H -2.0779 -0.3328 1.1662
H 1.6649 0.0425 -0.8847
C -0.0804 -1.9159 2.1215
C 1.6354 -1.9748 0.4814
H 0.9124 3.6152 -0.5589
H -1.6124 -1.3595 -2.9730
H -3.1379 -0.8857 -1.0326
H -1.8383 -2.0189 -0.6360
H 1.7541 -2.9920 0.8521
H -0.1008 0.6621 2.3950
H -1.6922 0.3456 -2.5438
H 0.7500 2.9318 1.8548
C -1.5844 -0.0747 0.2289
H 2.4043 -1.3569 0.9714
F 1.1087 1.8737 -2.5179
H -1.1042 -1.6270 2.3474
SMILES: CN(C)[C@]12CCCN[C@H]1[C@H](F)CCC2

31
C9H19NO2
C 1.4101 -0.4286 1.1269
H -0.1238 -1.0822 -1.1427
C -0.0206 0.0012 -0.9789
H -2.0896 2.3115 -3.0987
H -3.2407 0.8464 -1.0162
H 1.5992 1.0889 2.6677
H 0.8374 0.3568 -1.5490
H 1.3056 -2.3151 0.0360
H 2.3803 -0.4461 3.0584
C -1.4052 0.5395 -2.8589
H -2.0041 1.6177 0.9655
C -2.1182 0.5416 0.7915
H 2.1171 -2.4098 1.5948
N -1.2043 0.7188 -1.4398
H 0.3552 -2.2793 1.5262
H 3.5543 -0.3739 0.9223
H 0.6186 -0.3008 3.1430
C 1.2832 -1.9500 1.0628
H -0.4384 0.6820 -3.3498
H -2.5614 -0.7849 -0.8312
H -2.9437 0.1684 1.3942
C 2.6792 0.0147 0.4007
H 2.7612 1.1031 0.3766
H 2.7159 -0.3555 -0.6236
O -0.9594 -0.1414 1.2316
C 0.1919 0.2655 0.5047
H 0.3175 1.3515 0.6295
C -2.3693 0.2889 -0.6768
H -1.7798 -0.4629 -3.1032
O -2.3726 1.4296 -3.3537
C 1.5042 0.0042 2.5901
SMILES: CC(C)(C)[C@H]1CN(CO)CCO1

16
C5H7NO2S
H -1.7816 2.4535 -1.5194
C 1.5011 -0.7877 1.7105
N 0.2422 -0.8635 2.1941
O -1.9147 0.3642 0.4491
H -0.6004 -1.8428 -1.8685
H 0.1421 -1.0800 3.1692
H 2.4954 0.1272 -0.0340
C 0.6587 -0.7106 -0.5938
H -0.5396 -0.4676 1.6873
H -0.8521 1.5140 -2.7265
S -1.8170 0.1592 -1.0201
C -0.4185 -0.9503 -1.2884
O 2.5083 -1.0181 2.3510
C -1.0641 1.6506 -1.6680
H -0.1525 1.8410 -1.1045
C 1.5929 -0.3890 0.2621
SMILES: C[S@](=O)C=C=CC(N)=O